Heats of reaction, computed (isolated molecules, 298.15 K, machine-learned potential, ±3 kJ/mol)

| reaction | type | ΔH (kJ/mol) | ΔG (kJ/mol) | log10 K |
| --- | --- | --- | --- | --- |
| NC=C(O)C1CC1 + ClCl = NC=C(O)C1CC1Cl + Cl | chlorination of a saturated carbon | -115 | -115 | 20.2 |
| COC1CCN(C)CC1 + ClCl = CN1CCC(OCCl)CC1 + Cl | chlorination of a saturated carbon | -137 | -134 | 23.5 |
| CN=C(C)C1CO1 + [H][H] = CNC(C)C1CO1 | hydrogenation of the C=N bond | -84 | -45 | 8.0 |
| C=Cc1cc(CN)no1 + C=CC=C = NCc1cc(C2CC=CCC2)on1 | Diels-Alder reaction with 1,3-butadiene | -159 | -97 | 17.1 |
| CC(=O)OCC=NCF + ClCl = CC(=O)OCC=NC(F)Cl + Cl | chlorination of a saturated carbon | -119 | -116 | 20.4 |
| CC(C=O)C(F)F + OO = CC(C(=O)O)C(F)F + O | oxidation of the C(=O)-H group with hydrogen peroxide | -371 | -365 | 63.9 |